## Bond dissociation enthalpies (calculated, gas phase, 298.15 K, ±0.4 kcal/mol)

### CC(C)(CN)CCl

bond: radicals formed | bond dissociation enthalpy (kcal/mol)
C-C: C[C](C)CCl + [CH2]N | 78.7
C-C: [CH3] + C[C](CN)CCl | 86.3
C-Cl: [CH2]C(C)(C)CN + [Cl] | 86.6
C-N: [CH2]C(C)(C)CCl + [NH2] | 87.0
C-C: C[C](C)CN + [CH2]Cl | 87.9
C-H: CC(C)([CH]N)CCl + [H] | 92.9
C-H: CC(C)([CH]Cl)CN + [H] | 98.4
N-H: CC(C)(C[NH])CCl + [H] | 99.3
C-H: [CH2]C(C)(CN)CCl + [H] | 102.0

### CC(C)(CN)CS

C-S: [CH2]C(C)(C)CN + [SH] | 76.2
C-C: C[C](C)CS + [CH2]N | 78.9
C-C: C[C](C)CN + [CH2]S | 82.4
C-C: [CH3] + C[C](CN)CS | 86.1
S-H: CC(C)(CN)C[S] + [H] | 86.8
C-N: [CH2]C(C)(C)CS + [NH2] | 87.0
C-H: CC(C)([CH]N)CS + [H] | 92.9
C-H: CC(C)([CH]S)CN + [H] | 95.1
N-H: CC(C)(C[NH])CS + [H] | 99.3
C-H: [CH2]C(C)(CN)CS + [H] | 101.9